Computed bonds broken and formed (isolated molecules, 298.15 K, bond dissociation enthalpies in kcal/mol, from a machine-learned potential, ±0.5 kcal/mol)

CS(=O)(=O)CC#CC[N+](=O)[O-] + ClCl → Cl + CS(=O)(=O)C(Cl)C#CC[N+](=O)[O-]; broken H-C in CS(=O)(=O)CC#CC[N+](=O)[O-] 92.0, Cl-Cl in ClCl 57.8; formed H-Cl in Cl 103.0, C-Cl in CS(=O)(=O)C(Cl)C#CC[N+](=O)[O-] 69.0; ΔH 149.8 - 172.0 = -22.2 kcal/mol

FCCCCC(F)(F)F + ClCl → Cl + FCC(Cl)CCC(F)(F)F; broken H-C in FCCCCC(F)(F)F 100.3, Cl-Cl in ClCl 57.8; formed H-Cl in Cl 103.0, C-Cl in FCC(Cl)CCC(F)(F)F 85.1; ΔH 158.1 - 188.1 = -30.0 kcal/mol

[SiH3]CCC1CCC1 + S → [SiH3]CCS + C1CCC1; broken C-C in [SiH3]CCC1CCC1 88.0, S-H in S 90.9; formed C-S in [SiH3]CCS 72.2, C-H in C1CCC1 99.8; ΔH 178.9 - 172.0 = 6.9 kcal/mol